Heats of reaction, calculated (gas phase, 298.15 K, ±2 kJ/mol):

reaction,type,ΔH (kJ/mol),Gibbs energy of reaction (kJ/mol)
CC(CF)S(C)(=O)=O + ClCl (chlorine) -> CS(=O)(=O)C(CF)CCl + Cl (hydrogen chloride),chlorination of a saturated carbon,-109,-106
CC(CF)S(C)(=O)=O + C (methane) -> CC (ethane) + CS(=O)(=O)CCF,exchange of groups with methane,20,15